**Electron affinities of radicals (calculated, gas phase, 298.15 K, from a machine-learned potential, ±0.5 kcal/mol)**

{"radical": "CC([CH]C#N)C(C)(C)C", "anion": "CC([CH-]C#N)C(C)(C)C", "electron_affinity_kcal_per_mol": 34.2}
{"radical": "[CH2]S(=O)(=O)C(C)CBr", "anion": "[CH2-]S(=O)(=O)C(C)CBr", "electron_affinity_kcal_per_mol": 60.3}